# Calculated conformers of O=[N+]([O-])CC[C@H](Cl)OC(F)(F)F (gas phase, atoms numbered as in the SMILES, hydrogens last, from a machine-learned potential, ±0.4 kJ/mol)

conformer: shape, energy above the lowest (kJ/mol)
1: O1-N2-C4-C5 -176°; N2-C4-C5-C6 69°; C4-C5-C6-Cl7 180°; C5-C6-O8-C9 -142°; C6-O8-C9-F10 63°, 0.00
2: O1-N2-C4-C5 1°; N2-C4-C5-C6 70°; C4-C5-C6-Cl7 179°; C5-C6-O8-C9 -144°; C6-O8-C9-F10 -58°, 0.05
3: O1-N2-C4-C5 -92°; N2-C4-C5-C6 179°; C4-C5-C6-Cl7 64°; C5-C6-O8-C9 -146°; C6-O8-C9-F10 -178°, 5.70
4: O1-N2-C4-C5 -143°; N2-C4-C5-C6 80°; C4-C5-C6-Cl7 67°; C5-C6-O8-C9 -146°; C6-O8-C9-F10 61°, 6.37
5: O1-N2-C4-C5 89°; N2-C4-C5-C6 174°; C4-C5-C6-Cl7 -178°; C5-C6-O8-C9 -144°; C6-O8-C9-F10 -56°, 7.27